Conformers, computed (gas phase, atoms numbered as in the SMILES, hydrogens last, ±0.1 kcal/mol)

CO[SiH2]OCBr

conformer: shape | ΔE (kcal/mol)
1: C1-O2-Si3-O4 -80°; O2-Si3-O4-C5 99°; Si3-O4-C5-Br6 -77° | 0.00
2: C1-O2-Si3-O4 -75°; O2-Si3-O4-C5 106°; Si3-O4-C5-Br6 -74° | 0.02
3: C1-O2-Si3-O4 -97°; O2-Si3-O4-C5 37°; Si3-O4-C5-Br6 63° | 0.04
4: C1-O2-Si3-O4 70°; O2-Si3-O4-C5 145°; Si3-O4-C5-Br6 71° | 1.13
5: C1-O2-Si3-O4 -66°; O2-Si3-O4-C5 -64°; Si3-O4-C5-Br6 179° | 2.44

CO[SiH2]OCOC(F)(F)F

1: C1-O2-Si3-O4 95°; O2-Si3-O4-C5 -38°; Si3-O4-C5-O6 -50°; O4-C5-O6-C7 -89°; C5-O6-C7-F8 -64° | 0.00
2: C1-O2-Si3-O4 -67°; O2-Si3-O4-C5 -69°; Si3-O4-C5-O6 -83°; O4-C5-O6-C7 -91°; C5-O6-C7-F8 54° | 0.49
3: C1-O2-Si3-O4 -61°; O2-Si3-O4-C5 -61°; Si3-O4-C5-O6 83°; O4-C5-O6-C7 -166°; C5-O6-C7-F8 -176° | 0.62
4: C1-O2-Si3-O4 61°; O2-Si3-O4-C5 -148°; Si3-O4-C5-O6 -65°; O4-C5-O6-C7 -86°; C5-O6-C7-F8 179° | 0.65
5: C1-O2-Si3-O4 -71°; O2-Si3-O4-C5 -148°; Si3-O4-C5-O6 -64°; O4-C5-O6-C7 -82°; C5-O6-C7-F8 62° | 0.87

CO[SiH2]OCc1ccc([N+](=O)[O-])cc1

1: C1-O2-Si3-O4 65°; O2-Si3-O4-C5 60°; Si3-O4-C5-C6 -87°; O4-C5-C6-C7 112°; C8-C9-N10-O11 -179° | 0.00
2: C1-O2-Si3-O4 67°; O2-Si3-O4-C5 63°; Si3-O4-C5-C6 175°; O4-C5-C6-C7 -3°; C8-C9-N10-O11 180° | 0.56
3: C1-O2-Si3-O4 63°; O2-Si3-O4-C5 60°; Si3-O4-C5-C6 -163°; O4-C5-C6-C7 -180°; C8-C9-N10-O11 0° | 0.63
4: C1-O2-Si3-O4 -66°; O2-Si3-O4-C5 -61°; Si3-O4-C5-C6 -86°; O4-C5-C6-C7 -33°; C8-C9-N10-O11 0° | 1.14

CO[SiH2]S(C)(=O)=O

1: C1-O2-Si3-S4 68°; O2-Si3-S4-C5 66° | 0.00
2: C1-O2-Si3-S4 67°; O2-Si3-S4-C5 -168° | 1.53
3: C1-O2-Si3-S4 -53°; O2-Si3-S4-C5 89° | 2.15
4: C1-O2-Si3-S4 -180°; O2-Si3-S4-C5 -180° | 5.13

CO[SiH2][Si](C)(C)C

1: C1-O2-Si3-Si4 -180°; O2-Si3-Si4-C5 -61° | 0.00
2: C1-O2-Si3-Si4 74°; O2-Si3-Si4-C5 -56° | 1.12

CO[SiH2]c1ccco1

1: C1-O2-Si3-C4 56°; O2-Si3-C4-C5 -115° | 0.00
2: C1-O2-Si3-C4 60°; O2-Si3-C4-C5 103° | 0.28
3: C1-O2-Si3-C4 179°; O2-Si3-C4-C5 -1° | 1.30
4: C1-O2-Si3-C4 180°; O2-Si3-C4-C5 -180° | 3.28